Calculated conformers (gas phase, atoms numbered as in the SMILES, hydrogens last, from a machine-learned potential, ±0.4 kJ/mol)

OC[C@@H]1CS[C@@H]2CC[C@@H](F)C[C@H]2C1:

{"conformer": "1", "shape": "H14-O1-C2-C3 -65°; O1-C2-C3-C4 -62°", "delta_e_kj_per_mol": 0.00}
{"conformer": "2", "shape": "H14-O1-C2-C3 -179°; O1-C2-C3-C4 -64°", "delta_e_kj_per_mol": 0.26}
{"conformer": "3", "shape": "H14-O1-C2-C3 -74°; O1-C2-C3-C4 61°", "delta_e_kj_per_mol": 2.56}
{"conformer": "4", "shape": "H14-O1-C2-C3 -179°; O1-C2-C3-C4 -179°", "delta_e_kj_per_mol": 2.59}
{"conformer": "5", "shape": "H14-O1-C2-C3 73°; O1-C2-C3-C4 -67°", "delta_e_kj_per_mol": 2.84}

OC[C@@H]1CS[C@@H]2CC[C@H](F)C[C@@H]2C1:

{"conformer": "1", "shape": "H14-O1-C2-C3 -178°; O1-C2-C3-C4 -169°", "delta_e_kj_per_mol": 0.00}
{"conformer": "2", "shape": "H14-O1-C2-C3 178°; O1-C2-C3-C4 -57°", "delta_e_kj_per_mol": 0.67}
{"conformer": "3", "shape": "H14-O1-C2-C3 179°; O1-C2-C3-C4 59°", "delta_e_kj_per_mol": 1.08}
{"conformer": "4", "shape": "H14-O1-C2-C3 70°; O1-C2-C3-C4 -172°", "delta_e_kj_per_mol": 1.12}
{"conformer": "5", "shape": "H14-O1-C2-C3 -73°; O1-C2-C3-C4 62°", "delta_e_kj_per_mol": 2.21}

OC[C@@H]1CS[C@H]2CC[C@@H](F)C[C@@H]2C1:

{"conformer": "1", "shape": "H14-O1-C2-C3 180°; O1-C2-C3-C4 -61°; C2 on C3 equatorial; C7 on C6 equatorial; C11 on C12 equatorial; S5 on C6 equatorial; F10 on C9 axial; C13 on C12 equatorial", "delta_e_kj_per_mol": 0.00}
{"conformer": "2", "shape": "H14-O1-C2-C3 -180°; O1-C2-C3-C4 62°; C2 on C3 equatorial; C7 on C6 equatorial; C11 on C12 equatorial; S5 on C6 equatorial; F10 on C9 axial; C13 on C12 equatorial", "delta_e_kj_per_mol": 1.16}
{"conformer": "3", "shape": "H14-O1-C2-C3 66°; O1-C2-C3-C4 -178°; C2 on C3 equatorial; C7 on C6 equatorial; C11 on C12 equatorial; S5 on C6 equatorial; F10 on C9 axial; C13 on C12 equatorial", "delta_e_kj_per_mol": 1.28}
{"conformer": "4", "shape": "H14-O1-C2-C3 74°; O1-C2-C3-C4 -63°; C2 on C3 equatorial; C7 on C6 equatorial; C11 on C12 equatorial; S5 on C6 equatorial; F10 on C9 axial; C13 on C12 equatorial", "delta_e_kj_per_mol": 2.51}
{"conformer": "5", "shape": "H14-O1-C2-C3 -52°; O1-C2-C3-C4 73°", "delta_e_kj_per_mol": 16.86}

OC[C@@H]1CSCS[C@@H]1OC(F)(F)F:

{"conformer": "1", "shape": "H14-O1-C2-C3 -162°; O1-C2-C3-C4 -174°; S7-C8-O9-C10 99°; C8-O9-C10-F11 -54°; C2 on C3 equatorial; O9 on C8 axial", "delta_e_kj_per_mol": 0.00}
{"conformer": "2", "shape": "H14-O1-C2-C3 -70°; O1-C2-C3-C4 -62°; S7-C8-O9-C10 99°; C8-O9-C10-F11 65°; C2 on C3 equatorial; O9 on C8 axial", "delta_e_kj_per_mol": 4.23}
{"conformer": "3", "shape": "H14-O1-C2-C3 174°; O1-C2-C3-C4 -62°; S7-C8-O9-C10 114°; C8-O9-C10-F11 -58°; C2 on C3 axial; O9 on C8 equatorial", "delta_e_kj_per_mol": 11.90}
{"conformer": "4", "shape": "H14-O1-C2-C3 -77°; O1-C2-C3-C4 -62°; S7-C8-O9-C10 112°; C8-O9-C10-F11 -58°; C2 on C3 axial; O9 on C8 equatorial", "delta_e_kj_per_mol": 14.95}
{"conformer": "5", "shape": "H14-O1-C2-C3 -62°; O1-C2-C3-C4 -152°; S7-C8-O9-C10 75°; C8-O9-C10-F11 42°; C2 on C3 axial; O9 on C8 equatorial; hydrogen bond O1-H···O9 2.19 Å", "delta_e_kj_per_mol": 18.22}

OC[C@@H]1Cc2[nH]ccc2CCC[C@@H]1[C@@H](O)/C=N/O:

{"conformer": "1", "shape": "H19-O1-C2-C3 82°; O1-C2-C3-C4 73°; C12-C13-C14-O15 -54°; C13-C14-O15-H36 126°; C13-C14-C16-N17 -126°; hydrogen bond O1-H···O15 2.07 Å; hydrogen bond O15-H···N17 2.02 Å", "delta_e_kj_per_mol": 0.00}
{"conformer": "2", "shape": "H19-O1-C2-C3 -176°; O1-C2-C3-C4 -55°; C12-C13-C14-O15 61°; C13-C14-O15-H36 -175°; C13-C14-C16-N17 126°", "delta_e_kj_per_mol": 1.69}
{"conformer": "3", "shape": "H19-O1-C2-C3 -74°; O1-C2-C3-C4 -58°; C12-C13-C14-O15 62°; C13-C14-O15-H36 -173°; C13-C14-C16-N17 124°", "delta_e_kj_per_mol": 2.55}
{"conformer": "4", "shape": "H19-O1-C2-C3 -73°; O1-C2-C3-C4 -56°; C12-C13-C14-O15 63°; C13-C14-O15-H36 -174°; C13-C14-C16-N17 125°", "delta_e_kj_per_mol": 6.61}
{"conformer": "5", "shape": "H19-O1-C2-C3 -176°; O1-C2-C3-C4 -55°; C12-C13-C14-O15 -52°; C13-C14-O15-H36 180°; C13-C14-C16-N17 127°", "delta_e_kj_per_mol": 6.79}

OC[C@@H]1Cc2[nH]ccc2CCC[C@@H]1[C@@H](O)/C=N\O:

{"conformer": "1", "shape": "H19-O1-C2-C3 62°; O1-C2-C3-C4 -163°; C12-C13-C14-O15 -51°; C13-C14-O15-H36 -71°; C13-C14-C16-N17 75°; hydrogen bond O15-H···O1 1.84 Å", "delta_e_kj_per_mol": 0.00}
{"conformer": "2", "shape": "H19-O1-C2-C3 -78°; O1-C2-C3-C4 -55°; C12-C13-C14-O15 -54°; C13-C14-O15-H36 176°; C13-C14-C16-N17 180°; hydrogen bond O15-H···O18 2.02 Å", "delta_e_kj_per_mol": 13.38}
{"conformer": "3", "shape": "H19-O1-C2-C3 82°; O1-C2-C3-C4 72°; C12-C13-C14-O15 -53°; C13-C14-O15-H36 80°; C13-C14-C16-N17 77°; hydrogen bond O1-H···O15 2.13 Å", "delta_e_kj_per_mol": 13.64}
{"conformer": "4", "shape": "H19-O1-C2-C3 -75°; O1-C2-C3-C4 -55°; C12-C13-C14-O15 -53°; C13-C14-O15-H36 -175°; C13-C14-C16-N17 82°", "delta_e_kj_per_mol": 17.97}